## Calculated conformers (gas phase, atoms numbered as in the SMILES, hydrogens last, machine-learned potential, ±0.1 kcal/mol)

### C[Si](C)(C)[C@H]1S[C@H](C(=O)Oc2cccnc2)C[C@H]1N

| conformer | shape | energy above the lowest (kcal/mol) |
| --- | --- | --- |
| 1 | C1-Si2-C5-S6 -44°; S6-C7-C8-O9 -98°; C7-C8-O10-C11 -174°; C8-O10-C11-C12 -59°; C17-C18-N19-H38 63° | 0.00 |
| 2 | C1-Si2-C5-S6 -166°; S6-C7-C8-O9 -95°; C7-C8-O10-C11 -172°; C8-O10-C11-C12 -114°; C17-C18-N19-H38 62° | 0.05 |
| 3 | C1-Si2-C5-S6 73°; S6-C7-C8-O9 -97°; C7-C8-O10-C11 -171°; C8-O10-C11-C12 -120°; C17-C18-N19-H38 -169° | 1.04 |
| 4 | C1-Si2-C5-S6 50°; S6-C7-C8-O9 -104°; C7-C8-O10-C11 -175°; C8-O10-C11-C12 54°; C17-C18-N19-H38 -176° | 1.19 |
| 5 | C1-Si2-C5-S6 168°; S6-C7-C8-O9 -107°; C7-C8-O10-C11 -176°; C8-O10-C11-C12 -66°; C17-C18-N19-H38 -178° | 1.50 |

### C[Si](C)(C)[C@H]1S[C@H](C(=O)Oc2cccnc2)C[C@@H]1N

| conformer | shape | energy above the lowest (kcal/mol) |
| --- | --- | --- |
| 1 | C1-Si2-C5-S6 40°; S6-C7-C8-O9 -99°; C7-C8-O10-C11 -175°; C8-O10-C11-C12 101°; C17-C18-N19-H38 64° | 0.00 |
| 2 | C1-Si2-C5-S6 -74°; S6-C7-C8-O9 -101°; C7-C8-O10-C11 -174°; C8-O10-C11-C12 -60°; C17-C18-N19-H38 176° | 0.48 |
| 3 | C1-Si2-C5-S6 -66°; S6-C7-C8-O9 -101°; C7-C8-O10-C11 -173°; C8-O10-C11-C12 -58°; C17-C18-N19-H38 56° | 1.09 |
| 4 | C1-Si2-C5-S6 -61°; S6-C7-C8-O9 -108°; C7-C8-O10-C11 -172°; C8-O10-C11-C12 -120°; C17-C18-N19-H38 -65° | 1.43 |
| 5 | C1-Si2-C5-S6 173°; S6-C7-C8-O9 -17°; C7-C8-O10-C11 172°; C8-O10-C11-C12 118°; C17-C18-N19-H38 165°; hydrogen bond N19-H···O9 2.24 Å | 2.16 |

### CO[C@](O)(C=O)CSC

| conformer | shape | energy above the lowest (kcal/mol) |
| --- | --- | --- |
| 1 | C1-O2-C3-O4 58°; O2-C3-O4-H13 78°; O2-C3-C5-O6 -24°; O2-C3-C7-S8 -76°; C3-C7-S8-C9 80° | 0.00 |
| 2 | C1-O2-C3-O4 53°; O2-C3-O4-H13 -115°; O2-C3-C5-O6 121°; O2-C3-C7-S8 61°; C3-C7-S8-C9 -82°; hydrogen bond O4-H···O6 2.01 Å | 0.35 |
| 3 | C1-O2-C3-O4 48°; O2-C3-O4-H13 -106°; O2-C3-C5-O6 109°; O2-C3-C7-S8 173°; C3-C7-S8-C9 -152°; hydrogen bond O4-H···O6 2.06 Å | 1.18 |
| 4 | C1-O2-C3-O4 -61°; O2-C3-O4-H13 -98°; O2-C3-C5-O6 118°; O2-C3-C7-S8 47°; C3-C7-S8-C9 168°; hydrogen bond O4-H···O6 2.05 Å | 1.31 |
| 5 | C1-O2-C3-O4 -49°; O2-C3-O4-H13 -104°; O2-C3-C5-O6 121°; O2-C3-C7-S8 60°; C3-C7-S8-C9 -80°; hydrogen bond O4-H···O6 2.01 Å | 1.34 |

### C#C[C@]12CCC[C@H]1CO[C@H](CN)S2

| conformer | shape | energy above the lowest (kcal/mol) |
| --- | --- | --- |
| 1 | O9-C10-C11-N12 61°; C10-C11-N12-H27 -54°; C2 on C3 equatorial; C4 on C3 axial; C6 on C7 equatorial; C11 on C10 equatorial | 0.00 |
| 2 | O9-C10-C11-N12 64°; C10-C11-N12-H27 178°; C2 on C3 equatorial; C4 on C3 axial; C6 on C7 equatorial; C11 on C10 equatorial | 0.06 |
| 3 | O9-C10-C11-N12 176°; C10-C11-N12-H27 -57°; C2 on C3 equatorial; C4 on C3 axial; C6 on C7 equatorial; C11 on C10 equatorial | 0.94 |
| 4 | O9-C10-C11-N12 170°; C10-C11-N12-H27 68°; C2 on C3 equatorial; C4 on C3 axial; C6 on C7 equatorial; C11 on C10 equatorial | 1.16 |
| 5 | O9-C10-C11-N12 -61°; C10-C11-N12-H27 -61° | 1.74 |